# Conformers, computed (gas phase, atoms numbered as in the SMILES, hydrogens last, ±0.4 kJ/mol)

## CS(=O)(=O)N(C#N)C(=O)O

| conformer | shape | ΔE (kJ/mol) |
| --- | --- | --- |
| 1 | C1-S2-N5-C6 116°; S2-N5-C8-O9 13°; N5-C8-O10-H14 -178° | 0.0 |
| 2 | C1-S2-N5-C6 -71°; S2-N5-C8-O9 -169°; N5-C8-O10-H14 2°; hydrogen bond O10-H···O3 1.71 Å | 2.6 |
| 3 | C1-S2-N5-C6 -111°; S2-N5-C8-O9 168°; N5-C8-O10-H14 178° | 6.7 |
| 4 | C1-S2-N5-C6 -19°; S2-N5-C8-O9 175°; N5-C8-O10-H14 180° | 16.7 |

## C/C(=C/C#N)C(=O)O

| conformer | shape | ΔE (kJ/mol) |
| --- | --- | --- |
| 1 | C1-C2-C6-O7 -1°; C2-C6-O8-H13 180° | 0.0 |
| 2 | C1-C2-C6-O7 1°; C2-C6-O8-H13 -1°; hydrogen bond O8-H···N5 2.24 Å | 12.6 |

## C/C(=C\C#N)C(=O)O

| conformer | shape | ΔE (kJ/mol) |
| --- | --- | --- |
| 1 | C1-C2-C6-O7 0°; C2-C6-O8-H13 -180° | 0.0 |
| 2 | C1-C2-C6-O7 180°; C2-C6-O8-H13 -180° | 1.0 |
| 3 | C1-C2-C6-O7 -179°; C2-C6-O8-H13 0° | 25.1 |
| 4 | C1-C2-C6-O7 31°; C2-C6-O8-H13 10° | 28.2 |

## O=C(CCO)C[C@H](O)Cl

| conformer | shape | ΔE (kJ/mol) |
| --- | --- | --- |
| 1 | O1-C2-C3-C4 -1°; C2-C3-C4-O5 -63°; C3-C4-O5-H14 71°; O1-C2-C6-C7 -48°; C2-C6-C7-O8 61°; hydrogen bond O5-H···O1 2.24 Å; hydrogen bond O8-H···O1 1.93 Å | 0.0 |
| 2 | O1-C2-C3-C4 95°; C2-C3-C4-O5 69°; C3-C4-O5-H14 -88°; O1-C2-C6-C7 -36°; C2-C6-C7-O8 58°; hydrogen bond O8-H···O1 1.88 Å | 2.5 |
| 3 | O1-C2-C3-C4 -3°; C2-C3-C4-O5 -179°; C3-C4-O5-H14 -178°; O1-C2-C6-C7 -44°; C2-C6-C7-O8 60°; hydrogen bond O8-H···O1 1.91 Å | 8.8 |
| 4 | O1-C2-C3-C4 -2°; C2-C3-C4-O5 63°; C3-C4-O5-H14 -68°; O1-C2-C6-C7 58°; C2-C6-C7-O8 -176°; hydrogen bond O5-H···O1 2.19 Å | 9.4 |
| 5 | O1-C2-C3-C4 -126°; C2-C3-C4-O5 51°; C3-C4-O5-H14 63°; O1-C2-C6-C7 -35°; C2-C6-C7-O8 57°; hydrogen bond O8-H···O1 1.90 Å | 10.3 |

## CC(=O)[C@H](S)NC(=O)c1ccccc1

| conformer | shape | ΔE (kJ/mol) |
| --- | --- | --- |
| 1 | C1-C2-C4-S5 -96°; C2-C4-S5-H19 -46°; C2-C4-N6-C7 -60°; C4-N6-C7-O8 -7°; N6-C7-C9-C10 20° | 0.0 |
| 2 | C1-C2-C4-S5 -97°; C2-C4-S5-H19 -48°; C2-C4-N6-C7 -62°; C4-N6-C7-O8 -2°; N6-C7-C9-C10 155° | 1.6 |
| 3 | C1-C2-C4-S5 175°; C2-C4-S5-H19 -1°; C2-C4-N6-C7 -103°; C4-N6-C7-O8 10°; N6-C7-C9-C10 25° | 5.5 |
| 4 | C1-C2-C4-S5 -91°; C2-C4-S5-H19 158°; C2-C4-N6-C7 -66°; C4-N6-C7-O8 -8°; N6-C7-C9-C10 -162° | 5.6 |
| 5 | C1-C2-C4-S5 -15°; C2-C4-S5-H19 -66°; C2-C4-N6-C7 57°; C4-N6-C7-O8 6°; N6-C7-C9-C10 -21° | 11.3 |

## N#CCNS(=O)(=O)CCl

| conformer | shape | ΔE (kJ/mol) |
| --- | --- | --- |
| 1 | C2-C3-N4-S5 -76°; C3-N4-S5-O6 -36°; N4-S5-C8-Cl9 57° | 0.0 |
| 2 | C2-C3-N4-S5 168°; C3-N4-S5-O6 143°; N4-S5-C8-Cl9 61° | 7.5 |
| 3 | C2-C3-N4-S5 87°; C3-N4-S5-O6 -9°; N4-S5-C8-Cl9 -60° | 7.6 |
| 4 | C2-C3-N4-S5 -161°; C3-N4-S5-O6 179°; N4-S5-C8-Cl9 -53° | 9.4 |